Vibrations, calculated (gas phase, harmonic):

**Cc1oc(N(C)c2cc[nH]c2)nc1F, C9H10FN3O**

Frequencies (harmonic, cm-1): 34, 55, 94, 123, 148, 158, 180, 225, 232, 287, 332, 354, 378, 381, 471, 497, 625, 632, 645, 651, 654, 692, 740, 741, 780, 836, 842, 903, 950, 981, 1020, 1071, 1086, 1096, 1148, 1159, 1169, 1180, 1223, 1263, 1297, 1328, 1394, 1426, 1434, 1441, 1472, 1484, 1495, 1506, 1507, 1523, 1539, 1625, 1670, 1766, 3037, 3041, 3103, 3103, 3140, 3186, 3262, 3281, 3320, 3702
Zero-point energy: 117.4 kcal/mol
Entropy at 298.15 K (vibrations below 60 cm^-1 counted as 60): 469.4 J/(mol K)
Rotational constants (GHz): 1.595, 0.403, 0.323

**Cc1oc(S(=O)(=O)[C@H]2C[C@@H]3CCC[C@@H]3O2)c2c1CCC2, C15H20O4S**

Frequencies (harmonic, cm-1): 20, 26, 45, 79, 98, 112, 116, 142, 152, 179, 185, 212, 234, 255, 287, 294, 314, 345, 354, 404, 433, 527, 551, 565, 570, 574, 600, 608, 636, 661, 707, 727, 766, 781, 812, 836, 848, 857, 883, 896, 915, 922, 927, 962, 972, 981, 987, 1005, 1023, 1049, 1057, 1069, 1069, 1111, 1122, 1131, 1144, 1155, 1159, 1180, 1202, 1206, 1217, 1239, 1243, 1244, 1262, 1272, 1289, 1311, 1316, 1319, 1321, 1324, 1338, 1345, 1348, 1355, 1366, 1378, 1388, 1402, 1434, 1480, 1484, 1487, 1492, 1492, 1498, 1498, 1508, 1511, 1623, 1693, 3043, 3043, 3045, 3047, 3049, 3054, 3058, 3060, 3092, 3096, 3097, 3102, 3109, 3113, 3115, 3115, 3118, 3124, 3127, 3143
Zero-point energy: 210.5 kcal/mol
Entropy at 298.15 K (vibrations below 60 cm^-1 counted as 60): 572.3 J/(mol K)
Rotational constants (GHz): 0.621, 0.204, 0.180

**Cc1ocnc1/N=N/c1nnc(OC(F)(F)F)n1C(C)C, C10H11F3N6O2**

Frequencies (harmonic, cm-1): 13, 18, 39, 45, 60, 74, 108, 117, 121, 146, 161, 188, 229, 230, 232, 256, 259, 284, 340, 346, 373, 411, 423, 462, 465, 525, 540, 574, 626, 637, 648, 674, 687, 712, 729, 748, 761, 816, 859, 903, 916, 937, 945, 953, 966, 980, 1058, 1068, 1098, 1100, 1145, 1158, 1172, 1210, 1242, 1261, 1269, 1272, 1292, 1324, 1357, 1365, 1386, 1410, 1423, 1427, 1465, 1474, 1488, 1490, 1491, 1506, 1506, 1518, 1526, 1554, 1570, 1577, 1664, 3047, 3049, 3051, 3092, 3120, 3127, 3130, 3140, 3145, 3157, 3283
Zero-point energy: 144.0 kcal/mol
Entropy at 298.15 K (vibrations below 60 cm^-1 counted as 60): 606.3 J/(mol K)
Rotational constants (GHz): 0.768, 0.130, 0.116

**Cc1ocnc1O[C@]12NCCC[C@H]1CCC[C@H]2B(O)O, C13H21BN2O4**

Frequencies (harmonic, cm-1): 38, 49, 70, 75, 103, 143, 150, 156, 162, 183, 212, 229, 246, 284, 289, 320, 334, 357, 381, 406, 432, 448, 468, 490, 508, 533, 564, 585, 621, 638, 658, 682, 706, 729, 764, 786, 813, 818, 830, 841, 852, 871, 877, 908, 932, 949, 971, 975, 988, 1008, 1033, 1038, 1062, 1069, 1096, 1103, 1113, 1122, 1138, 1153, 1156, 1174, 1180, 1194, 1214, 1233, 1236, 1265, 1281, 1311, 1319, 1325, 1334, 1350, 1370, 1371, 1376, 1383, 1389, 1394, 1397, 1406, 1422, 1427, 1438, 1485, 1486, 1490, 1492, 1497, 1500, 1502, 1516, 1527, 1558, 1700, 2989, 3016, 3021, 3032, 3036, 3042, 3044, 3044, 3049, 3072, 3077, 3086, 3087, 3098, 3100, 3109, 3139, 3282, 3539, 3723, 3845
Zero-point energy: 219.4 kcal/mol
Entropy at 298.15 K (vibrations below 60 cm^-1 counted as 60): 565.7 J/(mol K)
Rotational constants (GHz): 0.443, 0.314, 0.261

**Cc1ocnc1O[C@]12NCCC[C@H]1CCC[C@@H]2B(O)O, C13H21BN2O4**

Frequencies (harmonic, cm-1): 23, 47, 66, 78, 111, 122, 133, 168, 188, 203, 211, 221, 244, 296, 310, 317, 348, 358, 365, 395, 435, 444, 468, 482, 526, 556, 566, 616, 623, 640, 658, 696, 716, 738, 766, 774, 785, 812, 833, 840, 861, 874, 881, 894, 921, 951, 969, 972, 992, 1013, 1037, 1039, 1047, 1068, 1091, 1103, 1106, 1122, 1135, 1136, 1161, 1179, 1181, 1196, 1216, 1228, 1238, 1248, 1283, 1300, 1314, 1320, 1333, 1347, 1370, 1372, 1380, 1381, 1389, 1393, 1399, 1407, 1424, 1427, 1444, 1486, 1486, 1489, 1496, 1498, 1500, 1505, 1519, 1525, 1552, 1704, 2975, 3018, 3026, 3030, 3035, 3040, 3044, 3048, 3050, 3074, 3078, 3086, 3087, 3100, 3107, 3110, 3138, 3283, 3551, 3727, 3851
Zero-point energy: 219.5 kcal/mol
Entropy at 298.15 K (vibrations below 60 cm^-1 counted as 60): 564.1 J/(mol K)
Rotational constants (GHz): 0.494, 0.311, 0.240